Enthalpies of isomers (calculated, gas phase, 298.15 K):

C10H10ClNO2 (±0.01 eV)

isomer,enthalpy above the lowest of these (eV)
O=C(O)C[C@@H]1N[C@H]1c1ccc(Cl)cc1,0.000
O=C(O)C[C@@H]1N[C@@H]1c1ccc(Cl)cc1,0.051

C7H11NO2S (±0.02 eV)

isomer,enthalpy above the lowest of these (eV)
CS/C=C\[C@@H](C=O)NC(C)=O,0.046
C=CO[C@@H](S)/C=C\NC(C)=O,0.613
CS[C@@H](C=O)/C=C/NC(C)=O,0.000
C=CO[C@@H](/C=C/C(N)=O)SC,0.621
C#C/C=C/N(C)CS(C)(=O)=O,2.408

C9H10FNOS (±0.02 eV)

isomer,enthalpy above the lowest of these (eV)
FCCOC(=S)Cc1ccncc1,1.034
C[S@@](=O)C(=N)Cc1ccc(F)cc1,1.355
C[S@@](=O)[N@@]1C[C@@H]1c1ccc(F)cc1,1.992
CSc1cccc(C(=O)NCF)c1,0.000